**Conformers (computed, isolated molecules, atoms numbered as in the SMILES, hydrogens last, from a machine-learned potential, ±0.4 kJ/mol)**

**O=S(=O)(N[C@@H]1CCN[C@@H](C#CC(F)F)N1)c1nccs1**

| conformer | shape | relative energy (kJ/mol) |
| --- | --- | --- |
| 1 | O1-S2-N4-C5 -48°; S2-N4-C5-C6 -155°; O1-S2-C16-N17 153°; N4 on C5 axial; C10 on C9 equatorial | 0.0 |
| 2 | O1-S2-N4-C5 174°; S2-N4-C5-C6 -171°; O1-S2-C16-N17 59°; N4 on C5 axial; C10 on C9 equatorial | 0.2 |
| 3 | O1-S2-N4-C5 -41°; S2-N4-C5-C6 -160°; O1-S2-C16-N17 55°; N4 on C5 axial; C10 on C9 equatorial | 2.7 |
| 4 | O1-S2-N4-C5 -38°; S2-N4-C5-C6 -158°; O1-S2-C16-N17 64°; N4 on C5 axial; C10 on C9 equatorial | 3.1 |
| 5 | O1-S2-N4-C5 -168°; S2-N4-C5-C6 -57°; O1-S2-C16-N17 176°; N4 on C5 axial; C10 on C9 equatorial | 9.8 |

**O=S(=O)(N[C@@H]1CCNC1)C1C[C@@H]2CC[C@H]2C1**

| conformer | shape | relative energy (kJ/mol) |
| --- | --- | --- |
| 1 | O1-S2-N4-C5 -153°; S2-N4-C5-C6 -162°; O1-S2-C10-C11 73° | 0.0 |
| 2 | O1-S2-N4-C5 -3°; S2-N4-C5-C6 -165°; O1-S2-C10-C11 -63° | 0.8 |
| 3 | O1-S2-N4-C5 -5°; S2-N4-C5-C6 -73°; O1-S2-C10-C11 70° | 1.1 |
| 4 | O1-S2-N4-C5 -5°; S2-N4-C5-C6 -75°; O1-S2-C10-C11 -172° | 1.5 |
| 5 | O1-S2-N4-C5 -3°; S2-N4-C5-C6 -75°; O1-S2-C10-C11 69° | 8.1 |

**O=S(=O)(N[C@@H]1CCNC1)C1C[C@H]2CC[C@@H]2C1**

| conformer | shape | relative energy (kJ/mol) |
| --- | --- | --- |
| 1 | O1-S2-N4-C5 -20°; S2-N4-C5-C6 -162°; O1-S2-C10-C11 174° | 0.0 |
| 2 | O1-S2-N4-C5 1°; S2-N4-C5-C6 -164°; O1-S2-C10-C11 -70° | 0.6 |
| 3 | O1-S2-N4-C5 129°; S2-N4-C5-C6 -74°; O1-S2-C10-C11 171° | 1.0 |
| 4 | O1-S2-N4-C5 134°; S2-N4-C5-C6 -77°; O1-S2-C10-C11 50° | 1.4 |

**O=S(=O)(N[C@@H]1CCNC1)[C@@H]1C[C@H]2CC[C@H]2C1**

| conformer | shape | relative energy (kJ/mol) |
| --- | --- | --- |
| 1 | O1-S2-N4-C5 -8°; S2-N4-C5-C6 -163°; O1-S2-C10-C11 180° | 0.0 |
| 2 | O1-S2-N4-C5 -17°; S2-N4-C5-C6 -163°; O1-S2-C10-C11 -63° | 0.5 |
| 3 | O1-S2-N4-C5 8°; S2-N4-C5-C6 -78°; O1-S2-C10-C11 63° | 0.6 |
| 4 | O1-S2-N4-C5 43°; S2-N4-C5-C6 -149°; O1-S2-C10-C11 -178° | 2.0 |

**O=S(=O)(N[C@@H]1CCNC1)[C@H]1C[C@H]2CC[C@H]2C1**

| conformer | shape | relative energy (kJ/mol) |
| --- | --- | --- |
| 1 | O1-S2-N4-C5 -8°; S2-N4-C5-C6 -164°; O1-S2-C10-C11 58° | 0.0 |
| 2 | O1-S2-N4-C5 3°; S2-N4-C5-C6 -77°; O1-S2-C10-C11 -178° | 0.8 |
| 3 | O1-S2-N4-C5 -149°; S2-N4-C5-C6 -162°; O1-S2-C10-C11 -50° | 1.1 |
| 4 | O1-S2-N4-C5 140°; S2-N4-C5-C6 -176°; O1-S2-C10-C11 -66° | 4.1 |

**O=S(=O)(N[C@@H]1CCNC1)[C@@H]1C[C@@H]2SCCC[C@H]2N1**

| conformer | shape | relative energy (kJ/mol) |
| --- | --- | --- |
| 1 | O1-S2-N4-C5 -22°; S2-N4-C5-C6 -162°; O1-S2-C10-C11 -67°; C11 on C12 equatorial; N18 on C17 equatorial | 0.0 |
| 2 | O1-S2-N4-C5 -21°; S2-N4-C5-C6 -163°; O1-S2-C10-C11 -65°; C11 on C12 equatorial; N18 on C17 equatorial | 0.0 |
| 3 | O1-S2-N4-C5 145°; S2-N4-C5-C6 -78°; O1-S2-C10-C11 45°; C11 on C12 equatorial; N18 on C17 equatorial | 1.9 |
| 4 | O1-S2-N4-C5 -157°; S2-N4-C5-C6 -165°; O1-S2-C10-C11 65°; C11 on C12 equatorial; N18 on C17 equatorial | 7.1 |
| 5 | O1-S2-N4-C5 -29°; S2-N4-C5-C6 -73°; O1-S2-C10-C11 -44°; C11 on C12 equatorial; N18 on C17 equatorial | 12.7 |